Electron affinities of radicals (calculated, isolated molecules, 298.15 K, ±2 kJ/mol):

radical                 anion                    electron affinity (kJ/mol)
[NH]Cc1cnccc1C1CC1      [NH-]Cc1cnccc1C1CC1      121
[NH]Cc1cnccc1Br         [NH-]Cc1cnccc1Br         128
[NH]Cc1cnccc1-c1ccccc1  [NH-]Cc1cnccc1-c1ccccc1  139
[NH]Cc1cnccc1C(F)(F)F   [NH-]Cc1cnccc1C(F)(F)F   144
NCc1cnccc1C[O]          NCc1cnccc1C[O-]          266
[NH]C(=O)c1ccncc1CN     [NH-]C(=O)c1ccncc1CN     341